# Computed geometry (gas phase, Å, at the energy minimum)

18
C5H7NO5
H -1.508 -1.438 -0.896
C -0.623 -1.133 -1.463
H -0.161 -3.204 -2.086
O 0.120 1.118 -1.356
H 1.556 -0.460 0.570
C 0.286 -2.331 -1.583
C 0.518 -0.131 0.632
C 0.020 0.051 -0.784
H 1.031 2.277 0.010
H -0.045 -0.909 1.141
H 0.736 0.984 2.470
C 0.472 1.164 1.431
H -0.958 -0.840 -2.459
O -1.317 2.706 1.148
N -1.012 1.592 1.512
O -1.779 0.740 1.946
O 1.422 -2.363 -1.182
O 1.243 2.178 0.949

Structure: O=CCC(=O)C[C@@H](O)[N+](=O)[O-]